## Enthalpies of homolysis (computed, isolated molecules, 298.15 K, from a machine-learned potential, ±2 kJ/mol)

### CC(CCS)S(C)(=O)=O

| bond | radicals formed | enthalpy of homolysis (kJ/mol) |
| --- | --- | --- |
| C-H | [CH2]S(=O)(=O)C(C)CCS + [H] | 436 |
| C-H | [CH2]C(CCS)S(C)(=O)=O + [H] | 424 |
| C-H | C[C](CCS)S(C)(=O)=O + [H] | 406 |
| C-H | CC([CH]CS)S(C)(=O)=O + [H] | 401 |
| C-H | CC(C[CH]S)S(C)(=O)=O + [H] | 396 |
| C-C | [CH3] + CS(=O)(=O)[CH]CCS | 375 |
| C-C | C[CH]S(C)(=O)=O + [CH2]CS | 372 |
| S-H | CC(CC[S])S(C)(=O)=O + [H] | 363 |
| C-C | [CH2]C(C)S(C)(=O)=O + [CH2]S | 345 |
| C-S | [CH2]CC(C)S(C)(=O)=O + [SH] | 314 |
| C-S | C[CH]CCS + C[S](=O)=O | 299 |
| C-S | CC(CCS)[S](=O)=O + [CH3] | 297 |

### CC(CCS)[N+](=O)[O-]

| bond | radicals formed | enthalpy of homolysis (kJ/mol) |
| --- | --- | --- |
| C-H | [CH2]C(CCS)[N+](=O)[O-] + [H] | 431 |
| C-H | CC([CH]CS)[N+](=O)[O-] + [H] | 418 |
| C-H | CC(C[CH]S)[N+](=O)[O-] + [H] | 397 |
| C-H | C[C](CCS)[N+](=O)[O-] + [H] | 396 |
| C-C | [CH3] + O=[N+]([O-])[CH]CCS | 373 |
| S-H | CC(CC[S])[N+](=O)[O-] + [H] | 367 |
| C-C | C[CH][N+](=O)[O-] + [CH2]CS | 363 |
| C-C | [CH2]C(C)[N+](=O)[O-] + [CH2]S | 358 |
| C-S | [CH2]CC(C)[N+](=O)[O-] + [SH] | 316 |
| C-N | C[CH]CCS + O=[N+][O-] | 266 |

### CC(CN)CCBr

| bond | radicals formed | enthalpy of homolysis (kJ/mol) |
| --- | --- | --- |
| C-H | [CH2]C(CN)CCBr + [H] | 425 |
| N-H | CC(C[NH])CCBr + [H] | 414 |
| C-H | CC(CN)C[CH]Br + [H] | 411 |
| C-H | C[C](CN)CCBr + [H] | 406 |
| C-H | CC([CH]CBr)CN + [H] | 401 |
| C-H | CC([CH]N)CCBr + [H] | 387 |
| C-C | [CH2]C(C)CN + [CH2]Br | 376 |
| C-C | [CH3] + NC[CH]CCBr | 370 |
| C-C | C[CH]CN + [CH2]CBr | 362 |
| C-N | [CH2]C(C)CCBr + [NH2] | 359 |
| C-C | C[CH]CCBr + [CH2]N | 339 |
| C-Br | [CH2]CC(C)CN + [Br] | 300 |

### CC(CN)CCC(N)=O

| bond | radicals formed | enthalpy of homolysis (kJ/mol) |
| --- | --- | --- |
| N-H | CC(CN)CCC([NH])=O + [H] | 472 |
| C-H | [CH2]C(CN)CCC(N)=O + [H] | 424 |
| N-H | CC(C[NH])CCC(N)=O + [H] | 419 |
| C-N | CC(CN)CC[C]=O + [NH2] | 415 |
| C-H | CC([CH]CC(N)=O)CN + [H] | 403 |
| C-H | C[C](CN)CCC(N)=O + [H] | 398 |
| C-H | CC([CH]N)CCC(N)=O + [H] | 390 |
| C-H | CC(CN)C[CH]C(N)=O + [H] | 389 |
| C-C | C[CH]CN + [CH2]CC(N)=O | 373 |
| C-C | [CH2]CC(C)CN + N[C]=O | 369 |
| C-C | [CH3] + NC[CH]CCC(N)=O | 365 |
| C-C | [CH2]C(C)CN + [CH2]C(N)=O | 363 |
| C-N | [CH2]C(C)CCC(N)=O + [NH2] | 360 |
| C-C | C[CH]CCC(N)=O + [CH2]N | 342 |

### CC(CN)CCF

| bond | radicals formed | enthalpy of homolysis (kJ/mol) |
| --- | --- | --- |
| C-F | [CH2]CC(C)CN + [F] | 472 |
| C-H | [CH2]C(CN)CCF + [H] | 422 |
| N-H | CC(C[NH])CCF + [H] | 416 |
| C-H | CC([CH]CF)CN + [H] | 416 |
| C-H | CC(CN)C[CH]F + [H] | 414 |
| C-H | C[C](CN)CCF + [H] | 402 |
| C-H | CC([CH]N)CCF + [H] | 384 |
| C-C | [CH2]C(C)CN + [CH2]F | 382 |
| C-C | C[CH]CN + [CH2]CF | 371 |
| C-C | [CH3] + NC[CH]CCF | 369 |
| C-N | [CH2]C(C)CCF + [NH2] | 357 |
| C-C | C[CH]CCF + [CH2]N | 336 |

### CC(CN)CCN(C)C

| bond | radicals formed | enthalpy of homolysis (kJ/mol) |
| --- | --- | --- |
| C-H | [CH2]C(CN)CCN(C)C + [H] | 422 |
| N-H | CC(C[NH])CCN(C)C + [H] | 414 |
| C-H | CC([CH]CN(C)C)CN + [H] | 409 |
| C-H | C[C](CN)CCN(C)C + [H] | 402 |
| C-H | [CH2]N(C)CCC(C)CN + [H] | 392 |
| C-H | CC([CH]N)CCN(C)C + [H] | 387 |
| C-H | CC(CN)C[CH]N(C)C + [H] | 386 |
| C-C | [CH3] + CN(C)CC[CH]CN | 371 |
| C-C | C[CH]CN + [CH2]CN(C)C | 368 |
| C-N | [CH2]C(C)CCN(C)C + [NH2] | 360 |
| C-C | [CH2]C(C)CN + [CH2]N(C)C | 339 |
| C-C | C[CH]CCN(C)C + [CH2]N | 338 |
| C-N | [CH2]CC(C)CN + C[N]C | 332 |
| C-N | C[N]CCC(C)CN + [CH3] | 327 |

### CC(CN)CC[N+](=O)[O-]

| bond | radicals formed | enthalpy of homolysis (kJ/mol) |
| --- | --- | --- |
| C-H | [CH2]C(CN)CC[N+](=O)[O-] + [H] | 424 |
| C-H | CC([CH]C[N+](=O)[O-])CN + [H] | 416 |
| N-H | CC(C[NH])CC[N+](=O)[O-] + [H] | 416 |
| C-H | C[C](CN)CC[N+](=O)[O-] + [H] | 403 |
| C-H | CC(CN)C[CH][N+](=O)[O-] + [H] | 397 |
| C-H | CC([CH]N)CC[N+](=O)[O-] + [H] | 387 |
| C-C | [CH2]C(C)CN + [CH2][N+](=O)[O-] | 384 |
| C-C | C[CH]CN + [CH2]C[N+](=O)[O-] | 380 |
| C-C | [CH3] + NC[CH]CC[N+](=O)[O-] | 371 |
| C-N | [CH2]C(C)CC[N+](=O)[O-] + [NH2] | 362 |
| C-C | C[CH]CC[N+](=O)[O-] + [CH2]N | 342 |
| C-N | [CH2]CC(C)CN + O=[N+][O-] | 265 |

### CC(CO)CCCN

| bond | radicals formed | enthalpy of homolysis (kJ/mol) |
| --- | --- | --- |
| O-H | CC(C[O])CCCN + [H] | 438 |
| C-H | [CH2]C(CO)CCCN + [H] | 424 |
| N-H | CC(CO)CCC[NH] + [H] | 418 |
| C-H | CC(CO)C[CH]CN + [H] | 414 |
| C-H | CC([CH]CCN)CO + [H] | 401 |
| C-O | [CH2]C(C)CCCN + [OH] | 396 |
| C-H | C[C](CO)CCCN + [H] | 389 |
| C-H | CC(CO)CC[CH]N + [H] | 385 |
| C-H | CC([CH]O)CCCN + [H] | 384 |
| C-C | [CH2]C(C)CO + [CH2]CN | 371 |
| C-C | C[CH]CO + [CH2]CCN | 367 |
| C-N | [CH2]CCC(C)CO + [NH2] | 358 |
| C-C | C[CH]CCCN + [CH2]O | 355 |
| C-C | [CH3] + NCCC[CH]CO | 355 |
| C-C | [CH2]CC(C)CO + [CH2]N | 343 |